Conformers (calculated, isolated molecules, atoms numbered as in the SMILES, hydrogens last, ±0.004 eV)

c1ccc(CCCc2ccsn2)cc1:

conformer	shape	energy above the lowest (eV)
1	C3-C4-C5-C6 82°; C4-C5-C6-C7 67°; C5-C6-C7-C8 67°; C6-C7-C8-C9 75°	0.000
2	C3-C4-C5-C6 -70°; C4-C5-C6-C7 -59°; C5-C6-C7-C8 -60°; C6-C7-C8-C9 132°	0.000
3	C3-C4-C5-C6 110°; C4-C5-C6-C7 -79°; C5-C6-C7-C8 61°; C6-C7-C8-C9 57°	0.014
4	C3-C4-C5-C6 91°; C4-C5-C6-C7 -180°; C5-C6-C7-C8 63°; C6-C7-C8-C9 69°	0.034
5	C3-C4-C5-C6 74°; C4-C5-C6-C7 63°; C5-C6-C7-C8 180°; C6-C7-C8-C9 90°	0.034

CC(C)(C)C#CCCCO:

conformer	shape	energy above the lowest (eV)
1	C6-C7-C8-C9 -61°; C7-C8-C9-O10 76°; C8-C9-O10-H26 -52°	0.000
2	C6-C7-C8-C9 -63°; C7-C8-C9-O10 -63°; C8-C9-O10-H26 171°	0.030
3	C6-C7-C8-C9 65°; C7-C8-C9-O10 62°; C8-C9-O10-H26 68°	0.050
4	C6-C7-C8-C9 -177°; C7-C8-C9-O10 -62°; C8-C9-O10-H26 180°	0.058
5	C6-C7-C8-C9 -180°; C7-C8-C9-O10 61°; C8-C9-O10-H26 65°	0.063

CC(=O)N[C@@H]1C(=O)NC(=O)[C@@H]1[Si](C)(C)C:

conformer	shape	energy above the lowest (eV)
1	C1-C2-N4-C5 171°; C2-N4-C5-C6 -160°; C9-C11-Si12-C13 62°	0.000
2	C1-C2-N4-C5 169°; C2-N4-C5-C6 -160°; C9-C11-Si12-C13 -58°	0.001
3	C1-C2-N4-C5 168°; C2-N4-C5-C6 -160°; C9-C11-Si12-C13 180°	0.004
4	C1-C2-N4-C5 -171°; C2-N4-C5-C6 44°; C9-C11-Si12-C13 66°	0.163

CC(=O)N[C@@H]1C(=O)NC(=O)[C@H]1[Si](C)(C)C:

conformer	shape	energy above the lowest (eV)
1	C1-C2-N4-C5 170°; C2-N4-C5-C6 -177°; C9-C11-Si12-C13 -69°	0.000
2	C1-C2-N4-C5 169°; C2-N4-C5-C6 -116°; C9-C11-Si12-C13 -65°	0.022
3	C1-C2-N4-C5 -15°; C2-N4-C5-C6 -81°; C9-C11-Si12-C13 -69°	0.161